Bonds broken and formed (computed, gas phase, 298.15 K, bond dissociation enthalpies in kJ/mol, machine-learned potential, ±2 kJ/mol):

CSCC(=C=O)C(C)C + CCl -> CC(=C=O)C(C)C + CSCCl; broken C-C in CSCC(=C=O)C(C)C 348.4, C-Cl in CCl 349.7; formed C-C in CC(=C=O)C(C)C 375.3, C-Cl in CSCCl 318.0; ΔH 698.1 - 693.3 = 4.8 kJ/mol